**Computed enthalpies of homolysis of CC(C)(C)COCN (gas phase, 298.15 K, ±1.9 kJ/mol)**

bond,radicals formed,enthalpy of homolysis (kJ/mol)
C-C,[CH3] + C[C](C)COCN,371
C-C,C[C](C)C + [CH2]OCN,352
C-O,[CH2]C(C)(C)C + NC[O],362
C-O,CC(C)(C)C[O] + [CH2]N,348
C-N,[CH2]OCC(C)(C)C + [NH2],367
C-H,[CH2]C(C)(C)COCN + [H],429
C-H,CC(C)(C)[CH]OCN + [H],399
C-H,CC(C)(C)CO[CH]N + [H],397
N-H,CC(C)(C)COC[NH] + [H],428